**Calculated enthalpies of homolysis (isolated molecules, 298.15 K, ±2 kJ/mol)**

O=C(O)COC(=O)NCO:

bond	radicals formed	enthalpy of homolysis (kJ/mol)
O-H	[O]C(=O)COC(=O)NCO + hydrogen atom, [H]	466.5
N-H	O=C(O)COC(=O)[N]CO + hydrogen atom, [H]	457.6
C-O	O=[C]COC(=O)NCO + hydroxyl radical, [OH]	457.5
O-H	[O]CNC(=O)OCC(=O)O + hydrogen atom, [H]	450.3
C-N	O=[C]OCC(=O)O + [NH]CO	438.8
C-O	[O]CC(=O)O + O=[C]NCO	426.6
C-N	[NH]C(=O)OCC(=O)O + [CH2]O	414.1
C-H	O=C(O)COC(=O)N[CH]O + hydrogen atom, [H]	403.7
C-O	[CH2]NC(=O)OCC(=O)O + hydroxyl radical, [OH]	391.8
C-H	O=C(O)[CH]OC(=O)NCO + hydrogen atom, [H]	387.6
C-C	O=[C]O + [CH2]OC(=O)NCO	376.5
C-O	[CH2]C(=O)O + [O]C(=O)NCO	352.8

O=C(O)COC(=O)NCc1ccccc1:

bond	radicals formed	enthalpy of homolysis (kJ/mol)
C-H	O=C(O)COC(=O)NCc1[c]cccc1 + hydrogen atom, [H]	479.0
C-H	O=C(O)COC(=O)NCc1cc[c]cc1 + hydrogen atom, [H]	472.0
C-H	O=C(O)COC(=O)NCc1c[c]ccc1 + hydrogen atom, [H]	471.4
O-H	[O]C(=O)COC(=O)NCc1ccccc1 + hydrogen atom, [H]	466.1
C-O	O=[C]COC(=O)NCc1ccccc1 + hydroxyl radical, [OH]	458.3
N-H	O=C(O)COC(=O)[N]Cc1ccccc1 + hydrogen atom, [H]	456.2
C-N	O=[C]OCC(=O)O + [NH]Cc1ccccc1	439.3
C-O	[O]CC(=O)O + O=[C]NCc1ccccc1	424.7
C-C	[CH2]NC(=O)OCC(=O)O + phenyl radical, [c]1ccccc1	408.4
C-H	O=C(O)[CH]OC(=O)NCc1ccccc1 + hydrogen atom, [H]	387.4
C-C	O=[C]O + [CH2]OC(=O)NCc1ccccc1	379.4
C-N	[NH]C(=O)OCC(=O)O + benzyl radical, [CH2]c1ccccc1	356.8
C-O	[CH2]C(=O)O + [O]C(=O)NCc1ccccc1	351.3
C-H	O=C(O)COC(=O)N[CH]c1ccccc1 + hydrogen atom, [H]	350.3

O=CCNC(=O)OCC(=O)O:

bond	radicals formed	enthalpy of homolysis (kJ/mol)
O-H	[O]C(=O)COC(=O)NCC=O + hydrogen atom, [H]	465.5
N-H	O=CC[N]C(=O)OCC(=O)O + hydrogen atom, [H]	460.5
C-O	O=[C]COC(=O)NCC=O + hydroxyl radical, [OH]	456.9
C-N	[NH]CC=O + O=[C]OCC(=O)O	436.1
C-O	O=[C]NCC=O + [O]CC(=O)O	422.5
C-H	O=CCNC(=O)O[CH]C(=O)O + hydrogen atom, [H]	392.1
C-H	O=[C]CNC(=O)OCC(=O)O + hydrogen atom, [H]	381.1
C-N	[CH2]C=O + [NH]C(=O)OCC(=O)O	376.8
C-C	[CH2]OC(=O)NCC=O + O=[C]O	376.1
C-O	[O]C(=O)NCC=O + [CH2]C(=O)O	349.8
C-H	O=C[CH]NC(=O)OCC(=O)O + hydrogen atom, [H]	335.4
C-C	formyl radical, [CH]=O + [CH2]NC(=O)OCC(=O)O	326.4

O=CCNC(=O)OCC=O:

bond	radicals formed	enthalpy of homolysis (kJ/mol)
N-H	O=CC[N]C(=O)OCC=O + hydrogen atom, [H]	460.0
C-N	[NH]CC=O + O=[C]OCC=O	435.6
C-O	O=[C]NCC=O + [O]CC=O	417.6
C-H	O=[C]CNC(=O)OCC=O + hydrogen atom, [H]	380.8
C-N	[CH2]C=O + [NH]C(=O)OCC=O	376.0
C-H	O=[C]COC(=O)NCC=O + hydrogen atom, [H]	374.1
C-H	O=C[CH]OC(=O)NCC=O + hydrogen atom, [H]	372.1
C-C	[CH2]OC(=O)NCC=O + formyl radical, [CH]=O	338.5
C-O	[O]C(=O)NCC=O + [CH2]C=O	337.5
C-H	O=C[CH]NC(=O)OCC=O + hydrogen atom, [H]	336.5
C-C	formyl radical, [CH]=O + [CH2]NC(=O)OCC=O	326.0